Enthalpies of isomers of C16H28N2O2S2, computed (gas phase, 298.15 K, from a machine-learned potential, ±1.3 kJ/mol):

isomer: ΔH relative to the lowest isomer listed (kJ/mol)
- O=S(=O)(N[C@H]1C[C@H]2C[C@@H]3CN[C@H]3[C@@H]2C1)[C@@H]1CCCCCCS1: 142
- O=S(=O)(N[C@H]1C[C@H]2C[C@H]3CN[C@H]3[C@@H]2C1)[C@@H]1CCCCCCS1: 32
- O=S(=O)(N[C@H]1C[C@H]2C[C@@H]3CN[C@@H]3[C@@H]2C1)[C@H]1CCCCCCS1: 29
- O=S(=O)(N[C@H]1C[C@H]2C[C@@H]3CN[C@@H]3[C@H]2C1)[C@@H]1CCCCCCS1: 0